Calculated electron affinities of radicals (isolated molecules, 298.15 K, ±2 kJ/mol)

{"radical": "C[C](CCCO)C(=O)O", "anion": "C[C-](CCCO)C(=O)O", "electron_affinity_kj_per_mol": 161.5}
{"radical": "[CH2]C(=O)N=CCC", "anion": "[CH2-]C(=O)N=CCC", "electron_affinity_kj_per_mol": 192.8}
{"radical": "C=CCC([O])CN(C)C", "anion": "C=CCC([O-])CN(C)C", "electron_affinity_kj_per_mol": 201.2}
{"radical": "NS(=O)(=O)[C]1CC1", "anion": "NS(=O)(=O)[C-]1CC1", "electron_affinity_kj_per_mol": 208.3}
{"radical": "CC#CC(O)[CH]C(C)=O", "anion": "CC#CC(O)[CH-]C(C)=O", "electron_affinity_kj_per_mol": 222.2}
{"radical": "[CH2]C(=O)CC(O)C#CC", "anion": "[CH2-]C(=O)CC(O)C#CC", "electron_affinity_kj_per_mol": 234.4}
{"radical": "CC#CC([O])CC(C)=O", "anion": "CC#CC([O-])CC(C)=O", "electron_affinity_kj_per_mol": 252.6}
{"radical": "[NH]S(=O)(=O)C1CC1", "anion": "[NH-]S(=O)(=O)C1CC1", "electron_affinity_kj_per_mol": 307.7}
{"radical": "CC(CCCO)C([O])=O", "anion": "CC(CCCO)C(=O)[O-]", "electron_affinity_kj_per_mol": 374.5}